Computed geometry (isolated molecules, Å, at the energy minimum)

NC(=O)[C@@H]1CCC[C@@H]2CCC[C@@H]2C1, C11H19NO

Rotational constants (GHz): 1.435, 0.490, 0.406

32
NC(=O)[C@@H]1CCC[C@@H]2CCC[C@@H]2C1
C -0.460 2.811 0.493
H -0.091 -1.943 0.818
H 2.045 -0.744 -0.118
H 0.744 2.882 2.285
C 1.653 1.767 0.677
H 1.958 1.960 -0.356
H -1.661 -2.611 -1.001
H 0.669 0.159 1.691
H -2.481 1.541 -0.672
C -1.625 0.862 -0.633
H -1.264 3.405 0.928
H -1.083 1.005 -1.573
C -1.163 -1.638 -1.026
H -0.351 3.123 -0.550
C -0.759 1.302 0.542
H 1.767 -4.679 -0.267
H -2.446 -0.783 0.483
C 0.635 0.615 0.697
H 0.978 -0.083 -1.327
C 1.003 -0.469 -0.306
N 1.235 -3.897 0.067
H 1.366 3.921 1.001
C 0.943 -2.892 -0.803
C -2.141 -0.573 -0.547
H 2.553 1.533 1.245
C 0.879 2.968 1.204
H -3.044 -0.662 -1.155
H 0.924 -3.879 1.018
H -1.333 1.100 1.451
C 0.140 -1.737 -0.233
O 1.312 -2.915 -1.962
H -0.898 -1.453 -2.069

NC(=O)[C@@H]1CCC[C@@H]2CCC[C@H]2C1, C11H19NO

Rotational constants (GHz): 1.255, 0.571, 0.454

32
NC(=O)[C@@H]1CCC[C@@H]2CCC[C@H]2C1
C -0.544 -0.068 0.645
C 1.669 1.274 0.436
H 0.409 2.103 3.011
H 2.109 2.226 0.746
H -0.322 -0.218 -2.816
H -1.473 -1.996 -3.480
C -1.062 0.456 2.969
O 0.342 -2.857 -1.051
H -1.209 -3.585 -2.847
C 1.443 -0.259 -1.590
H 2.303 0.487 0.860
C -0.027 -0.609 -1.838
H -2.229 -0.952 1.732
H 1.117 0.501 2.908
C -1.699 -0.004 1.646
H -0.890 -0.394 3.629
H -2.419 0.741 1.295
N -0.987 -2.606 -2.853
H 1.843 -0.976 -0.871
C -0.182 -2.122 -1.867
H -0.304 2.036 0.719
H -1.712 1.146 3.504
C -1.020 -0.049 -0.802
H 1.983 -0.432 -2.523
C 1.723 1.159 -1.087
C 0.279 1.115 2.571
H 1.036 1.878 -1.546
H 2.724 1.445 -1.414
C 0.280 1.162 1.040
H -1.955 -0.611 -0.887
H 0.041 -0.975 0.831
H -1.265 0.983 -1.067

NC(=O)[C@@H]1CCC[C@H]2CCC[C@H]2C1, C11H19NO

Rotational constants (GHz): 1.325, 0.559, 0.449

32
NC(=O)[C@@H]1CCC[C@H]2CCC[C@H]2C1
C 1.124 -1.773 -1.116
C -0.232 1.453 1.906
C -0.277 -1.337 -1.534
C 0.581 -0.759 1.184
C 1.657 -1.112 0.164
C -1.900 0.430 -2.143
H -1.393 0.056 0.758
C -0.448 0.158 -1.794
H 1.405 -1.192 3.173
H 0.574 2.155 1.668
H 2.126 0.192 2.358
H -0.626 1.989 -0.658
H -1.001 -1.628 -0.774
H 1.093 -2.854 -0.967
C 1.185 -0.338 2.533
H 0.981 1.316 -0.646
H -0.560 -1.880 -2.439
H 2.220 -0.209 -0.079
C -0.365 0.422 0.774
H -3.040 1.550 -3.406
H 2.376 -1.786 0.635
H -1.339 1.694 -3.680
O -2.829 -0.028 -1.502
H -0.037 -1.646 1.347
H -1.143 2.034 2.042
C -0.075 1.047 -0.586
H 1.827 -1.600 -1.935
N -2.103 1.248 -3.213
H 0.569 1.234 3.940
C 0.169 0.632 3.126
H -0.696 0.083 3.507
H 0.177 0.448 -2.644

NC(=O)[C@@H]1CCC[C@@H]2CCCC[C@@H]2[C@@H](C=O)C1, C14H23NO2

Rotational constants (GHz): 0.753, 0.363, 0.279

40
NC(=O)[C@@H]1CCC[C@@H]2CCCC[C@@H]2[C@@H](C=O)C1
H -2.408 -1.750 -1.121
H -3.318 2.581 0.659
H 0.041 -0.982 1.497
C -0.991 0.663 2.394
H -1.217 -1.592 -3.022
C -0.389 -0.037 1.160
C -2.847 1.645 0.965
O 3.584 -0.807 -2.397
H 2.715 1.503 1.476
N 3.746 -1.615 -0.294
C 0.772 0.833 0.648
O 2.246 -0.311 2.188
C -1.565 -0.365 0.217
H 3.336 -1.665 0.622
H -1.110 2.696 1.662
H 2.184 1.195 -0.946
C 1.989 0.670 1.527
H -1.565 1.570 -0.772
H -0.890 -2.297 -0.466
H -0.202 0.915 3.106
C 1.565 -0.885 -1.094
H 1.200 -0.911 -3.199
H 0.899 -2.442 -2.402
H 1.280 -1.484 -0.228
C 3.052 -1.093 -1.340
H -3.634 1.020 1.397
C -1.391 -1.422 -0.891
H 0.547 0.990 -1.482
H -0.909 0.009 -2.438
H 4.746 -1.654 -0.376
H -2.279 -0.849 0.895
H 0.501 1.891 0.701
C -1.786 1.919 2.028
H -1.654 -0.042 2.901
C -0.724 -1.044 -2.219
H -2.253 2.327 2.926
C -2.263 0.914 -0.243
C 0.768 -1.361 -2.304
C 1.283 0.597 -0.785
H -3.059 0.670 -0.951

NC(=O)[C@@H]1CCC[C@@H]2CCCC[C@H]2[C@H](C=O)C1, C14H23NO2

Rotational constants (GHz): 0.716, 0.322, 0.245

40
NC(=O)[C@@H]1CCC[C@@H]2CCCC[C@H]2[C@H](C=O)C1
H -0.813 -0.756 -3.203
H 0.574 0.881 1.661
H 1.481 -0.215 -2.855
H -0.293 -1.318 -1.638
N 0.606 1.437 -4.540
H -1.140 -1.289 0.412
H 0.453 2.218 -5.152
H 1.403 -1.221 -0.392
H 1.902 -1.020 2.581
O 3.769 -0.903 0.382
C 1.474 -0.231 0.065
C 1.385 0.869 -1.017
O 0.097 2.698 -2.742
H -1.624 -2.285 2.763
C -1.479 -1.279 3.167
C 2.873 -0.130 0.620
H 0.301 -1.853 4.255
H 0.861 1.742 -0.642
H -2.025 1.132 -2.197
H -2.117 -1.194 4.048
C -1.885 -0.253 2.122
C -1.733 0.281 -1.579
H -2.929 -0.400 1.834
H 0.113 -0.122 4.025
H 0.789 -2.153 1.850
C 0.856 -1.154 2.295
H -0.975 1.667 -0.100
H 1.030 0.607 -4.905
C -1.572 0.757 -0.135
C -1.024 -0.289 0.853
C 0.753 0.416 -2.335
H -2.565 -0.428 -1.613
H -1.820 0.752 2.553
C 0.464 -0.123 1.226
H 3.058 0.763 1.251
C -0.018 -1.094 3.539
C -0.531 -0.416 -2.204
H -2.566 1.055 0.206
C 0.473 1.635 -3.201
H 2.393 1.218 -1.258

NC(=O)[C@@H]1CCC[C@H]2CNC[C@H]21, C9H16N2O

Rotational constants (GHz): 1.331, 0.850, 0.626

28
NC(=O)[C@@H]1CCC[C@H]2CNC[C@H]21
H -2.111 -1.391 0.040
H -1.359 -2.004 -2.070
C 0.686 0.585 0.433
H -2.715 0.878 0.257
H -0.392 -0.551 -2.284
N 3.004 0.481 1.164
H -1.665 2.742 -0.888
C 0.459 -1.933 0.438
H 1.464 -1.976 0.861
H 3.709 0.454 1.878
H -2.744 0.552 -1.465
C -2.080 0.649 -0.602
N 0.515 -1.988 -1.030
C -1.109 1.807 -0.805
C -0.243 -0.607 0.693
C 1.711 0.672 1.544
C -0.687 -1.313 -1.559
C -0.110 1.886 0.342
H 1.198 0.420 -0.520
H -0.626 2.047 1.291
O 1.404 0.911 2.698
H -0.564 1.684 -1.745
H -0.130 -2.746 0.879
H -0.624 -0.530 1.712
H 0.571 2.727 0.200
H 3.227 0.158 0.242
C -1.376 -0.678 -0.340
H 0.586 -2.937 -1.364